## Conformers (computed, isolated molecules, atoms numbered as in the SMILES, hydrogens last, from a machine-learned potential, ±0.004 eV)

### O=[N+]([O-])[C@@H]1C[C@@]2(CCO)CCCCO[C@H]2S1

conformer,shape,ΔE (eV)
1,O1-N2-C4-C5 97°; C5-C6-C7-C8 57°; C6-C7-C8-O9 -70°; C7-C8-O9-H24 -67°,0.000
2,O1-N2-C4-C5 -21°; C5-C6-C7-C8 168°; C6-C7-C8-O9 66°; C7-C8-O9-H24 168°,0.036
3,O1-N2-C4-C5 -43°; C5-C6-C7-C8 58°; C6-C7-C8-O9 176°; C7-C8-O9-H24 168°,0.070
4,O1-N2-C4-C5 107°; C5-C6-C7-C8 63°; C6-C7-C8-O9 -63°; C7-C8-O9-H24 -161°,0.070
5,O1-N2-C4-C5 47°; C5-C6-C7-C8 68°; C6-C7-C8-O9 -65°; C7-C8-O9-H24 -66°,0.178

### O=[N+]([O-])[C@@H]1C[C@]2(CCO)CCCCO[C@@H]2S1

conformer,shape,ΔE (eV)
1,O1-N2-C4-C5 25°; C5-C6-C7-C8 -49°; C6-C7-C8-O9 80°; C7-C8-O9-H24 175°,0.000
2,O1-N2-C4-C5 44°; C5-C6-C7-C8 -48°; C6-C7-C8-O9 82°; C7-C8-O9-H24 174°,0.004
3,O1-N2-C4-C5 -150°; C5-C6-C7-C8 -173°; C6-C7-C8-O9 -64°; C7-C8-O9-H24 -70°,0.027
4,O1-N2-C4-C5 37°; C5-C6-C7-C8 -38°; C6-C7-C8-O9 -59°; C7-C8-O9-H24 -175°,0.041
5,O1-N2-C4-C5 32°; C5-C6-C7-C8 -67°; C6-C7-C8-O9 -83°; C7-C8-O9-H24 -177°,0.069

### CC(C)C[C@@H](CO)CCO

conformer,shape,ΔE (eV)
1,C1-C2-C4-C5 59°; C2-C4-C5-C6 56°; C4-C5-C6-O7 49°; C5-C6-O7-H23 68°; C4-C5-C8-C9 -61°; hydrogen bond O7-H···O10 1.87 Å,0.000
2,C1-C2-C4-C5 57°; C2-C4-C5-C6 60°; C4-C5-C6-O7 65°; C5-C6-O7-H23 82°; C4-C5-C8-C9 -172°; hydrogen bond O7-H···O10 2.07 Å,0.035
3,C1-C2-C4-C5 -180°; C2-C4-C5-C6 58°; C4-C5-C6-O7 63°; C5-C6-O7-H23 -178°; C4-C5-C8-C9 -178°,0.075
4,C1-C2-C4-C5 59°; C2-C4-C5-C6 54°; C4-C5-C6-O7 47°; C5-C6-O7-H23 31°; C4-C5-C8-C9 -89°; hydrogen bond O7-H···O10 1.93 Å,0.085
5,C1-C2-C4-C5 -58°; C2-C4-C5-C6 102°; C4-C5-C6-O7 -164°; C5-C6-O7-H23 -72°; C4-C5-C8-C9 173°; hydrogen bond O7-H···O10 1.85 Å,0.090

### CO[C@@]1(C(C)(C)C/C(Cl)=N/c2cccnn2)CC[C@H](C#CO)S1

conformer,shape,ΔE (eV)
1,C1-O2-C3-C4 178°; O2-C3-C4-C5 50°; C3-C4-C7-C8 -76°; C4-C7-C8-Cl9 122°; C8-N10-C11-C12 81°; hydrogen bond O22-H···N15 1.82 Å,0.000
2,C1-O2-C3-C4 73°; O2-C3-C4-C5 -79°; C3-C4-C7-C8 56°; C4-C7-C8-Cl9 67°; C8-N10-C11-C12 72°; hydrogen bond O22-H···N15 1.86 Å,0.029
3,C1-O2-C3-C4 -180°; O2-C3-C4-C5 -178°; C3-C4-C7-C8 57°; C4-C7-C8-Cl9 -108°; C8-N10-C11-C12 -115°,0.144
4,C1-O2-C3-C4 -180°; O2-C3-C4-C5 60°; C3-C4-C7-C8 48°; C4-C7-C8-Cl9 76°; C8-N10-C11-C12 116°,0.156
5,C1-O2-C3-C4 -179°; O2-C3-C4-C5 -179°; C3-C4-C7-C8 50°; C4-C7-C8-Cl9 74°; C8-N10-C11-C12 112°,0.161

### CO[C@@]1(C(C)(C)C/C(Cl)=N\c2cccnn2)CC[C@@H](C#CO)S1

conformer,shape,ΔE (eV)
1,C1-O2-C3-C4 -172°; O2-C3-C4-C5 67°; C3-C4-C7-C8 -62°; C4-C7-C8-Cl9 -77°; C8-N10-C11-C12 -131°,0.000
2,C1-O2-C3-C4 -175°; O2-C3-C4-C5 -175°; C3-C4-C7-C8 63°; C4-C7-C8-Cl9 75°; C8-N10-C11-C12 129°,0.020
3,C1-O2-C3-C4 -177°; O2-C3-C4-C5 -176°; C3-C4-C7-C8 63°; C4-C7-C8-Cl9 69°; C8-N10-C11-C12 -83°,0.037
4,C1-O2-C3-C4 -179°; O2-C3-C4-C5 59°; C3-C4-C7-C8 143°; C4-C7-C8-Cl9 81°; C8-N10-C11-C12 124°,0.042

### CO[C@@]1(C(C)(C)C/C(Cl)=N\c2cccnn2)CC[C@H](C#CO)S1

conformer,shape,ΔE (eV)
1,C1-O2-C3-C4 177°; O2-C3-C4-C5 56°; C3-C4-C7-C8 162°; C4-C7-C8-Cl9 80°; C8-N10-C11-C12 119°; hydrogen bond O22-H···N15 1.78 Å,0.000
2,C1-O2-C3-C4 167°; O2-C3-C4-C5 171°; C3-C4-C7-C8 56°; C4-C7-C8-Cl9 75°; C8-N10-C11-C12 135°,0.371
3,C1-O2-C3-C4 -178°; O2-C3-C4-C5 179°; C3-C4-C7-C8 -55°; C4-C7-C8-Cl9 101°; C8-N10-C11-C12 131°,0.394
4,C1-O2-C3-C4 167°; O2-C3-C4-C5 173°; C3-C4-C7-C8 62°; C4-C7-C8-Cl9 -100°; C8-N10-C11-C12 -133°,0.401